Computed isomers (gas phase, 298.15 K)

**C13H19ClN2O2S (±1.2 kJ/mol)**

isomer	ΔH relative to the lowest isomer listed (kJ/mol)
NS(=O)(=O)c1ccc(CC[C@H]2CCCN[C@H]2Cl)cc1	0.0
NS(=O)(=O)c1ccc(CC[C@H]2CCCN[C@@H]2Cl)cc1	9.0

**C12H17ClN2O3 (±1.2 kJ/mol)**

isomer	ΔH relative to the lowest isomer listed (kJ/mol)
C=CCN(C)c1nc([C@H](C)[C@@H](Cl)C(C)=O)oc1O	0.0
C=CCN(C)c1nc([C@H](C)[C@H](Cl)C(C)=O)oc1O	1.7

**C8H17NO4Si (±3 kJ/mol)**

isomer	ΔH relative to the lowest isomer listed (kJ/mol)
C[C@H](C[N+](=O)[O-])OC(=O)C[Si](C)(C)C	0.0
C[C@H](C[Si](C)(C)C)OC(=O)C[N+](=O)[O-]	36.7

**C10H10Cl2O2 (±3 kJ/mol)**

isomer	ΔH relative to the lowest isomer listed (kJ/mol)
CC(=O)O[C@H](CCl)c1ccc(Cl)cc1	0.0
CC(=O)OC[C@H](Cl)c1ccc(Cl)cc1	1.6
COC(=O)C[C@H](Cl)c1ccc(Cl)cc1	11.5
O=C(CCCl)OCc1ccc(Cl)cc1	12.3
O=C(Cc1ccc(Cl)cc1)OCCCl	12.8
O=C(CCCl)[C@H](O)c1ccc(Cl)cc1	46.4
O=C(Cc1ccc(Cl)cc1)[C@H](O)CCl	46.9

**C10H15N3O2S (±1.1 kJ/mol)**

isomer	ΔH relative to the lowest isomer listed (kJ/mol)
Cc1snnc1N(C)[C@@H]1C[C@H]2[C@@H](C1)C2(O)O	0.0
Cc1snnc1N(C)[C@H]1C[C@H]2[C@@H](C1)C2(O)O	0.2

**C6H11NO2 (±0.8 kJ/mol)**

isomer	ΔH relative to the lowest isomer listed (kJ/mol)
COC(=O)/C=C/N(C)C	0.0
COC(=O)/C=C\N(C)C	23.8